Proton affinities (calculated, gas phase, 298.15 K, machine-learned potential, ±0.4 kcal/mol):

NC(=O)CN=C=O

ion formed: atom, proton affinity (kcal/mol)
NC(=[OH+])CN=C=O: O, 203.5

NCCN=C=O

[NH3+]CCN=C=O: N, 214.8

NCN=C=O

[NH3+]CN=C=O: N, 205.5

O=C=NCC1CO1

O=C=NCC1C[OH+]1: O, 190.5
O=C=[NH+]CC1CO1: N, 186.6
[OH+]=C=NCC1CO1: O, 173.5

O=C=NCCC(=O)O

O=C=NCCC(O)=[OH+]: O, 196.1
O=C=[NH+]CCC(=O)O: N, 194.8
O=C(O)CCN=C=[OH+]: O, 177.8

O=C=NCCl

O=C=[NH+]CCl: N, 177.1
[OH+]=C=NCCl: O, 163.4